**Bonds broken and formed, calculated (isolated molecules, 298.15 K, bond dissociation enthalpies in kJ/mol, machine-learned potential, ±2 kJ/mol)**

NC(=O)C1C=COC1 + CCl (chloromethane) -> CC(=O)C1C=COC1 + NCl: ΔH 154.4 kJ/mol
  broken: C-N in NC(=O)C1C=COC1 416.5, C-Cl in CCl (chloromethane) 349.7
  formed: C-C in CC(=O)C1C=COC1 355.4, N-Cl in NCl 256.4